Conformers of CC(C)(C)/C(=N/O)c1nnn(/C=C\Br)n1 (calculated, gas phase, atoms numbered as in the SMILES, hydrogens last, ±0.004 eV)

| conformer | shape | energy above the lowest (eV) |
| --- | --- | --- |
| 1 | C1-C2-C5-N6 9°; C5-N6-O7-H25 179°; C2-C5-C8-N9 103°; N10-N11-C12-C13 -177° | 0.000 |
| 2 | C1-C2-C5-N6 -126°; C5-N6-O7-H25 179°; C2-C5-C8-N9 84°; N10-N11-C12-C13 -176° | 0.004 |
| 3 | C1-C2-C5-N6 -1°; C5-N6-O7-H25 -1°; C2-C5-C8-N9 1°; N10-N11-C12-C13 -179°; hydrogen bond O7-H···N15 1.77 Å | 0.020 |
| 4 | C1-C2-C5-N6 12°; C5-N6-O7-H25 -178°; C2-C5-C8-N9 -70°; N10-N11-C12-C13 18° | 0.033 |